Reaction energies (calculated, isolated molecules, 298.15 K, ±0.03 eV):

reaction	type	ΔH (eV)
C=Cc1cccc(Cl)c1 + hydrogen bromide (Br) = CC(Br)c1cccc(Cl)c1	addition of hydrogen bromide to the C=C bond	-0.697
C=Cc1cccc(Cl)c1 + nitric acid (O[N+](=O)[O-]) = C=Cc1cc(Cl)ccc1[N+](=O)[O-] + water (O)	nitration of the aromatic ring with nitric acid	-1.124
C=Cc1cccc(N(C)C)c1 + chlorine (ClCl) = C=Cc1cccc(N(C)C)c1Cl + hydrogen chloride (Cl)	chlorination of the aromatic ring	-1.147
C=Cc1cccc(N(C)C)c1 + hydrogen ([H][H]) = CCc1cccc(N(C)C)c1	hydrogenation of the C=C bond	-1.218
C=Cc1cccc(N)c1 + bromine (BrBr) = Nc1cccc(C(Br)CBr)c1	addition of bromine to the C=C bond	-1.162
C=Cc1cccc(N)c1 + hydrogen bromide (Br) = CC(Br)c1cccc(N)c1	addition of hydrogen bromide to the C=C bond	-0.724
C=Cc1cccc(NC(C)=O)c1 + nitric acid (O[N+](=O)[O-]) = C=Cc1cc(NC(C)=O)ccc1[N+](=O)[O-] + water (O)	nitration of the aromatic ring with nitric acid	-1.178
C=Cc1cccc(NC(C)=O)c1 + water (O) = C=Cc1cccc(N)c1 + acetic acid (CC(=O)O)	hydrolysis of the C(=O)-N bond	0.068
C=Cc1cccc(Oc2ccccc2)c1 + water (O) = OCCc1cccc(Oc2ccccc2)c1	addition of water to the C=C bond	-0.323
C=Cc1cccc(Oc2ccccc2)c1 + hydrogen chloride (Cl) = CC(Cl)c1cccc(Oc2ccccc2)c1	addition of hydrogen chloride to the C=C bond	-0.620
CC#CC=Cc1cccc(C(C)=O)c1 + water (O) = CC#CC=Cc1cccc(C(C)(O)O)c1	hydration of the carbonyl group	-0.121
CC#CC=Cc1cccc(C(C)=O)c1 + hydrogen ([H][H]) = CC=CC=Cc1cccc(C(C)=O)c1	hydrogenation of the C#C bond to C=C	-1.761